# Conformers, calculated (gas phase, atoms numbered as in the SMILES, hydrogens last, from a machine-learned potential, ±0.4 kJ/mol)

## C1CC[C@H]2CCSCC[C@H]2C1

conformer,shape,relative energy (kJ/mol)
1,C5 on C4 axial; C9 on C10 equatorial,0.00
2,C5 on C4 equatorial; C9 on C10 axial,3.22
3,differs in other angles,24.53
4,C5 on C4 equatorial; C9 on C10 axial,25.36

## C1CC[C@@H]2CCSCC[C@@H]2CC1

conformer,shape,relative energy (kJ/mol)
1,differs in other angles,0.00
2,differs in other angles,3.41
3,differs in other angles,4.93
4,differs in other angles,19.15

## C1CC[C@@H]2CCSCS[C@H]2CC1

conformer,shape,relative energy (kJ/mol)
1,differs in other angles,0.00
2,differs in other angles,3.96
3,differs in other angles,6.93
4,differs in other angles,12.81
5,differs in other angles,28.15

## C1CC[C@@H]2CN(CNC3C[C@H]4CCCC[C@@H]4C3)CCCC[C@H]2C1

conformer,shape,relative energy (kJ/mol)
1,C5-N6-C7-N8 -62°; N6-C7-N8-C9 -51°; C7-N8-C9-C10 166°,0.00
2,C5-N6-C7-N8 67°; N6-C7-N8-C9 168°; C7-N8-C9-C10 162°,3.61
3,C5-N6-C7-N8 65°; N6-C7-N8-C9 179°; C7-N8-C9-C10 172°,7.69
4,C5-N6-C7-N8 -51°; N6-C7-N8-C9 -67°; C7-N8-C9-C10 177°,13.78
5,C5-N6-C7-N8 -167°; N6-C7-N8-C9 162°; C7-N8-C9-C10 163°,14.11